Conformers (calculated, isolated molecules, atoms numbered as in the SMILES, hydrogens last, from a machine-learned potential, ±0.4 kJ/mol):

OB(O)/C=C(\O)CCCl:

conformer	shape	energy above the lowest (kJ/mol)
1	H10-O1-B2-O3 -1°; O1-B2-O3-H11 179°; O1-B2-C4-C5 -2°; C4-C5-O6-H13 -1°; C4-C5-C7-C8 121°; hydrogen bond O6-H···O1 1.84 Å	0.00
2	H10-O1-B2-O3 180°; O1-B2-O3-H11 0°; O1-B2-C4-C5 180°; C4-C5-O6-H13 0°; C4-C5-C7-C8 -117°; hydrogen bond O6-H···O3 1.83 Å	0.45
3	H10-O1-B2-O3 -1°; O1-B2-O3-H11 0°; O1-B2-C4-C5 0°; C4-C5-O6-H13 -1°; C4-C5-C7-C8 123°; hydrogen bond O6-H···O1 1.86 Å	14.29
4	H10-O1-B2-O3 -161°; O1-B2-O3-H11 -174°; O1-B2-C4-C5 32°; C4-C5-O6-H13 9°; C4-C5-C7-C8 -114°; hydrogen bond O6-H···O1 2.25 Å	35.00

OB(O)C/C(O)=C/Cl:

conformer	shape	energy above the lowest (kJ/mol)
1	H9-O1-B2-O3 179°; O1-B2-O3-H10 -1°; O1-B2-C4-C5 -29°; B2-C4-C5-O6 56°; C4-C5-O6-H13 180°	0.00
2	H9-O1-B2-O3 0°; O1-B2-O3-H10 180°; O1-B2-C4-C5 -156°; B2-C4-C5-O6 74°; C4-C5-O6-H13 -179°	7.56
3	H9-O1-B2-O3 -179°; O1-B2-O3-H10 -178°; O1-B2-C4-C5 -154°; B2-C4-C5-O6 -57°; C4-C5-O6-H13 -180°	12.06
4	H9-O1-B2-O3 -180°; O1-B2-O3-H10 179°; O1-B2-C4-C5 -31°; B2-C4-C5-O6 -76°; C4-C5-O6-H13 178°	17.46
5	H9-O1-B2-O3 2°; O1-B2-O3-H10 0°; O1-B2-C4-C5 38°; B2-C4-C5-O6 64°; C4-C5-O6-H13 -178°	24.31

OB(O)C/C(O)=C\Cl:

conformer	shape	energy above the lowest (kJ/mol)
1	H9-O1-B2-O3 178°; O1-B2-O3-H10 -1°; O1-B2-C4-C5 -24°; B2-C4-C5-O6 -92°; C4-C5-O6-H13 178°	0.00
2	H9-O1-B2-O3 0°; O1-B2-O3-H10 178°; O1-B2-C4-C5 -115°; B2-C4-C5-O6 90°; C4-C5-O6-H13 4°	2.47
3	H9-O1-B2-O3 -176°; O1-B2-O3-H10 177°; O1-B2-C4-C5 -89°; B2-C4-C5-O6 -87°; C4-C5-O6-H13 174°	11.56
4	H9-O1-B2-O3 -180°; O1-B2-O3-H10 179°; O1-B2-C4-C5 161°; B2-C4-C5-O6 -88°; C4-C5-O6-H13 -3°	15.15

OB(O)C/C(O)=C/F:

conformer	shape	energy above the lowest (kJ/mol)
1	H9-O1-B2-O3 179°; O1-B2-O3-H10 -1°; O1-B2-C4-C5 -29°; B2-C4-C5-O6 55°; C4-C5-O6-H13 180°	0.00
2	H9-O1-B2-O3 0°; O1-B2-O3-H10 179°; O1-B2-C4-C5 -157°; B2-C4-C5-O6 70°; C4-C5-O6-H13 180°	7.83
3	H9-O1-B2-O3 -179°; O1-B2-O3-H10 179°; O1-B2-C4-C5 -31°; B2-C4-C5-O6 -71°; C4-C5-O6-H13 179°	17.69
4	H9-O1-B2-O3 -2°; O1-B2-O3-H10 0°; O1-B2-C4-C5 -38°; B2-C4-C5-O6 -62°; C4-C5-O6-H13 178°	24.76
5	H9-O1-B2-O3 -3°; O1-B2-O3-H10 -1°; O1-B2-C4-C5 -46°; B2-C4-C5-O6 57°; C4-C5-O6-H13 -27°; hydrogen bond O6-H···O1 2.01 Å	32.51

OB(O)C/C(O)=C\F:

conformer	shape	energy above the lowest (kJ/mol)
1	H9-O1-B2-O3 -179°; O1-B2-O3-H10 1°; O1-B2-C4-C5 -152°; B2-C4-C5-O6 -58°; C4-C5-O6-H13 42°; hydrogen bond O6-H···O3 1.98 Å	0.00
2	H9-O1-B2-O3 180°; O1-B2-O3-H10 -1°; O1-B2-C4-C5 -25°; B2-C4-C5-O6 -79°; C4-C5-O6-H13 -179°	3.64
3	H9-O1-B2-O3 -179°; O1-B2-O3-H10 1°; O1-B2-C4-C5 -153°; B2-C4-C5-O6 68°; C4-C5-O6-H13 -174°	10.88

OB(O)C/C(O)=C/S:

conformer	shape	energy above the lowest (kJ/mol)
1	H9-O1-B2-O3 1°; O1-B2-O3-H10 -180°; O1-B2-C4-C5 -150°; B2-C4-C5-O6 -57°; C4-C5-O6-H13 179°	0.00
2	H9-O1-B2-O3 179°; O1-B2-O3-H10 -1°; O1-B2-C4-C5 -30°; B2-C4-C5-O6 57°; C4-C5-O6-H13 -180°	0.03
3	H9-O1-B2-O3 178°; O1-B2-O3-H10 179°; O1-B2-C4-C5 -30°; B2-C4-C5-O6 58°; C4-C5-O6-H13 -180°	11.55